# Electron affinities of radicals, computed (isolated molecules, 298.15 K, ±0.02 eV)

{"radical": "[O]c1csnc1[N+](=O)[O-]", "anion": "O=[N+]([O-])c1nscc1[O-]", "electron_affinity_ev": 3.176}
{"radical": "O=[N+]([O-])c1ocnc1Cc1snnc1[S]", "anion": "O=[N+]([O-])c1ocnc1Cc1snnc1[S-]", "electron_affinity_ev": 3.058}